# Computed bond lengths and angles (gas phase, atoms numbered as in the SMILES, hydrogens last)

## N#C[C@@H]1C[C@@H]1/C=C/Oc1ccccc1

bond     length (Å)
N1#C2    1.158
C2-C3    1.437
C3-C4    1.512
C4-C5    1.496
C5-C6    1.482
C6=C7    1.331
C7-O8    1.361
O8-C9    1.378
C9:C10   1.390
C10:C11  1.393
C11:C12  1.388
C12:C13  1.393
C13:C14  1.387
C5-C3    1.520
C14:C9   1.391
C3-H15   1.079
C4-H16   1.078
C4-H17   1.079
C5-H18   1.083
C6-H19   1.083
C7-H20   1.083
C10-H21  1.081
C11-H22  1.081
C12-H23  1.080
C13-H24  1.081
C14-H25  1.080

angle       value (degrees)
N1-C2-C3    179.5
C2-C3-C4    118.5
C2-C3-C5    120.4
C4-C3-C5    59.1
C3-C4-C5    60.7
C4-C5-C6    120.0
C4-C5-C3    60.2
C6-C5-C3    121.9
C5-C6-C7    123.0
C6-C7-O8    121.0
C7-O8-C9    117.1
O8-C9-C10   122.8
O8-C9-C14   116.1
C10-C9-C14  121.1

## Cl/C=C/[C@@H]1C[C@@H]1C1CC1

bond    length (Å)
Cl1-C2  1.729
C2=C3   1.329
C3-C4   1.480
C4-C5   1.505
C5-C6   1.503
C6-C7   1.488
C7-C8   1.502
C8-C9   1.506
C6-C4   1.515
C9-C7   1.502
C2-H10  1.079
C3-H11  1.084
C4-H12  1.083
C5-H13  1.079
C5-H14  1.080
C6-H15  1.083
C7-H16  1.082
C8-H17  1.079
C8-H18  1.080
C9-H19  1.080
C9-H20  1.079

angle      value (degrees)
Cl1-C2-C3  122.4
C2-C3-C4   123.9
C3-C4-C5   122.2
C3-C4-C6   120.3
C5-C4-C6   59.7
C4-C5-C6   60.5
C5-C6-C7   119.9
C5-C6-C4   59.8
C7-C6-C4   120.5
C6-C7-C8   119.3
C6-C7-C9   119.2
C8-C7-C9   60.2
C7-C8-C9   59.9
C8-C9-C7   59.9

## Cl/C=C\[C@@H]1C[C@@H]1C1CC1

bond    length (Å)
Cl1-C2  1.731
C2=C3   1.332
C3-C4   1.467
C4-C5   1.513
C5-C6   1.496
C6-C7   1.492
C7-C8   1.503
C8-C9   1.502
C6-C4   1.517
C9-C7   1.503
C2-H10  1.077
C3-H11  1.083
C4-H12  1.080
C5-H13  1.080
C5-H14  1.079
C6-H15  1.083
C7-H16  1.083
C8-H17  1.080
C8-H18  1.079
C9-H19  1.079
C9-H20  1.079

angle      value (degrees)
Cl1-C2-C3  123.6
C2-C3-C4   126.3
C3-C4-C5   118.9
C3-C4-C6   119.6
C5-C4-C6   59.1
C4-C5-C6   60.6
C5-C6-C7   122.8
C5-C6-C4   60.3
C7-C6-C4   121.6
C6-C7-C8   119.5
C6-C7-C9   122.7
C8-C7-C9   60.0
C7-C8-C9   60.0
C8-C9-C7   60.0